Conformers of CC#Cc1cccc(CN)c1 (computed, gas phase, atoms numbered as in the SMILES, hydrogens last, ±0.1 kcal/mol)

conformer: shape | ΔE (kcal/mol)
1: C7-C8-C9-N10 43°; C8-C9-N10-H20 -177° | 0.00
2: C7-C8-C9-N10 89°; C8-C9-N10-H20 59° | 0.00